Bond strengths of CC(C)(C)COc1cccc(C=O)c1 (computed, isolated molecules, 298.15 K, from a machine-learned potential, ±0.03 eV):

bond	radicals formed	bond dissociation enthalpy (eV)
C-H	CC(C)(C)COc1cc[c]c(C=O)c1 + hydrogen atom, [H]	4.960
C-H	CC(C)(C)COc1[c]c(C=O)ccc1 + hydrogen atom, [H]	4.957
C-H	CC(C)(C)COc1[c]ccc(C=O)c1 + hydrogen atom, [H]	4.925
C-H	CC(C)(C)COc1c[c]cc(C=O)c1 + hydrogen atom, [H]	4.897
C-O	CC(C)(C)C[O] + O=Cc1c[c]ccc1	4.449
C-H	[CH2]C(C)(C)COc1cccc(C=O)c1 + hydrogen atom, [H]	4.448
C-C	CC(C)(C)COc1c[c]ccc1 + formyl radical, [CH]=O	4.320
C-H	CC(C)(C)[CH]Oc1cccc(C=O)c1 + hydrogen atom, [H]	4.237
C-H	CC(C)(C)COc1cccc([C]=O)c1 + hydrogen atom, [H]	3.955
C-C	methyl radical, [CH3] + C[C](C)COc1cccc(C=O)c1	3.841
C-C	tert-butyl radical, C[C](C)C + [CH2]Oc1cccc(C=O)c1	3.777
C-O	[CH2]C(C)(C)C + [O]c1cccc(C=O)c1	3.070